Relaxed molecules, calculated positions (Å). Atoms in the order of the SMILES, hydrogens last

C=C[C@H](F)OC(=O)CCCl

Double bonds: C1=C2, C6=O7

Angles: C1–C2–C3 122°, C2–C3–F4 110°, C2–C3–O5 108°, F4–C3–O5 107°, C3–O5–C6 116°, O5–C6–O7 124°, O5–C6–C8 110°, O7–C6–C8 126°, C6–C8–C9 111°, C8–C9–Cl10 110°

18
C=C[C@H](F)OC(=O)CCCl
C -1.793 -0.932 3.068
C -1.812 -0.073 2.054
C -0.564 0.486 1.477
F -0.559 1.853 1.611
O -0.552 0.203 0.095
C 0.667 0.240 -0.505
O 1.694 0.453 0.076
C 0.536 -0.040 -1.976
C 1.869 0.118 -2.673
Cl 1.690 -0.233 -4.412
H -2.707 -1.330 3.485
H -0.861 -1.259 3.508
H -2.737 0.266 1.605
H 0.341 0.106 1.945
H 0.148 -1.052 -2.100
H -0.211 0.633 -2.395
H 2.610 -0.568 -2.278
H 2.246 1.131 -2.584

C=C(CO/C=C\CF)C(F)F

Double bonds: C1=C2, C5=C6

Angles: C1–C2–C3 123°, C1–C2–C9 122°, C3–C2–C9 115°, C2–C3–O4 111°, C3–O4–C5 114°, O4–C5–C6 122°, C5–C6–C7 123°, C6–C7–F8 110°, C2–C9–F10 111°, C2–C9–F11 109°, F10–C9–F11 107°

20
C=C(CO/C=C\CF)C(F)F
C 1.523 2.207 -0.568
C 0.941 1.065 -0.927
C -0.517 0.957 -1.256
O -1.149 -0.075 -0.498
C -1.203 0.177 0.838
C -1.335 -0.798 1.737
C -1.367 -2.240 1.383
F -0.271 -2.888 1.957
C 1.710 -0.221 -1.019
F 3.033 -0.018 -0.821
F 1.564 -0.740 -2.272
H 2.579 2.255 -0.354
H 0.945 3.117 -0.494
H -0.661 0.669 -2.294
H -1.014 1.914 -1.078
H -1.166 1.224 1.121
H -1.418 -0.521 2.778
H -2.259 -2.730 1.769
H -1.311 -2.384 0.306
H 1.371 -0.974 -0.310